# Effects of one substituent (calculated, gas phase, 298.15 K, ±2 kJ/mol)

## Bond dissociation enthalpy

substituent: molecule; product; bond dissociation enthalpy (kJ/mol)
bromo: CC#CCC(Br)CN; CC#C[CH]C(Br)CN + [H]; 368.1
isopropyl: CC#CCC(CN)C(C)C; CC#C[CH]C(CN)C(C)C + [H]; 368.4
H: CC#CCCCN; CC#C[CH]CCN + [H]; 368.7
cyclopropyl: CC#CCC(CN)C1CC1; CC#C[CH]C(CN)C1CC1 + [H]; 371.2
propargyl: C#CCC(CN)CC#CC; C#CCC([CH]C#CC)CN + [H]; 371.9

vinyl: C=CC[SiH2]C(=O)OC; [CH2]C=C + COC(=O)[SiH2]; 307.4
acetamido: COC(=O)[SiH2]CNC(C)=O; COC(=O)[SiH2] + [CH2]NC(C)=O; 335.0
methyl: CC[SiH2]C(=O)OC; [CH2]C + COC(=O)[SiH2]; 360.2
carbamoyl: COC(=O)[SiH2]CC(N)=O; COC(=O)[SiH2] + [CH2]C(N)=O; 368.2
H: COC(=O)[SiH2]C; COC(=O)[SiH2] + [CH3]; 375.5

## Deprotonation enthalpy

substituent: molecule; product; deprotonation enthalpy (kJ/mol)
peroxycarboxy: O=C(CC(=O)OO)NCc1ccccc1; O=C([CH-]C(=O)OO)NCc1ccccc1; 1389.5
carboxy: O=C(O)CC(=O)NCc1ccccc1; O=C(O)[CH-]C(=O)NCc1ccccc1; 1420.0
trifluoromethyl: O=C(CC(F)(F)F)NCc1ccccc1; O=C([CH-]C(F)(F)F)NCc1ccccc1; 1476.5
hydroxy: O=C(CO)NCc1ccccc1; O=C([CH-]O)NCc1ccccc1; 1549.6
methoxy: COCC(=O)NCc1ccccc1; CO[CH-]C(=O)NCc1ccccc1; 1561.7